Enthalpies of isomers (calculated, isolated molecules, 298.15 K, ±1 kJ/mol)

**C8HF2N5O4S**

isomer	relative enthalpy (kJ/mol)
N#CSc1nonc1/C(=N/c1oc(F)nc1F)C(=O)O	0
N#CSc1nonc1/C(=N\c1oc(F)nc1F)C(=O)O	0

**C4H8N2O2**

isomer	relative enthalpy (kJ/mol)
NC(=O)C/C=N\CO	7
NC(=O)C/C=N/CO	0